Acidities (calculated, gas phase, 298.15 K, from a machine-learned potential, ±0.6 kcal/mol)

**C=C(COC=C[N+](=O)[O-])S(C)=O**

{"ion_formed": "C=C(COC=C[N+](=O)[O-])S([CH2-])=O", "atom": "C", "deprotonation_enthalpy_kcal_per_mol": 358.1}

**C=C(COC=C[SiH3])B(O)O**

{"ion_formed": "C=C(COC=C[SiH3])B([O-])O", "atom": "O", "deprotonation_enthalpy_kcal_per_mol": 351.1}

**C=C(COC=C[Si](C)(C)C)CC(=O)O**

{"ion_formed": "C=C(COC=C[Si](C)(C)C)CC(=O)[O-]", "atom": "O", "deprotonation_enthalpy_kcal_per_mol": 336.1}
{"ion_formed": "C=C([CH-]C(=O)O)COC=C[Si](C)(C)C", "atom": "C", "deprotonation_enthalpy_kcal_per_mol": 348.6}

**C=C(COC=Cc1ccc(C)cc1)C(=O)O**

{"ion_formed": "C=C(COC=Cc1ccc(C)cc1)C(=O)[O-]", "atom": "O", "deprotonation_enthalpy_kcal_per_mol": 335.5}